## Vibrations (calculated, gas phase, harmonic)

### CC(C)(C)CC#CC[N+](=O)[O-], C8H13NO2

Vibrational wavenumbers, cm⁻¹: 14, 23, 46, 68, 140, 198, 231, 272, 279, 292, 325, 331, 369, 379, 402, 406, 450, 570, 584, 708, 758, 841, 901, 909, 935, 955, 957, 967, 988, 1055, 1068, 1184, 1195, 1244, 1256, 1281, 1322, 1341, 1352, 1397, 1404, 1407, 1432, 1471, 1475, 1486, 1492, 1495, 1513, 1514, 1525, 1625, 2325, 3024, 3026, 3029, 3033, 3075, 3092, 3098, 3101, 3102, 3108, 3113, 3117, 3144
Zero-point energy: 5.469 eV
Entropy at 298.15 K (vibrations below 60 cm^-1 counted as 60): 465.7 J/(mol K)
Rotational constants (GHz): 2.543, 0.473, 0.440

### O=Cc1c[nH]c(Cc2ccccc2)n1, C11H10N2O

Vibrational wavenumbers, cm⁻¹: 14, 24, 56, 106, 158, 217, 238, 287, 298, 337, 410, 474, 514, 590, 615, 628, 662, 691, 709, 721, 773, 793, 803, 838, 864, 930, 942, 991, 1003, 1010, 1015, 1019, 1020, 1050, 1100, 1108, 1174, 1192, 1200, 1230, 1256, 1292, 1322, 1340, 1364, 1380, 1424, 1449, 1484, 1491, 1534, 1576, 1594, 1633, 1655, 1748, 2970, 3052, 3109, 3171, 3175, 3189, 3198, 3210, 3290, 3645
Zero-point energy: 5.167 eV
Entropy at 298.15 K (vibrations below 60 cm^-1 counted as 60): 450.8 J/(mol K)
Rotational constants (GHz): 2.249, 0.305, 0.300

### COC(=O)C(F)(F)C[C@@H]1CCCCCN1, C10H17F2NO2

Vibrational wavenumbers, cm⁻¹: 40, 53, 73, 112, 130, 150, 168, 196, 209, 230, 255, 270, 318, 338, 347, 366, 374, 401, 466, 496, 515, 536, 622, 650, 731, 749, 789, 815, 833, 853, 870, 906, 937, 977, 997, 1019, 1027, 1054, 1073, 1106, 1129, 1132, 1146, 1183, 1193, 1214, 1223, 1230, 1248, 1263, 1277, 1305, 1329, 1332, 1371, 1374, 1387, 1395, 1397, 1405, 1416, 1422, 1469, 1479, 1482, 1488, 1490, 1496, 1500, 1506, 1511, 1518, 1818, 2959, 3012, 3014, 3020, 3030, 3049, 3056, 3064, 3064, 3068, 3073, 3076, 3097, 3111, 3147, 3182, 3540
Zero-point energy: 7.423 eV
Entropy at 298.15 K (vibrations below 60 cm^-1 counted as 60): 506.9 J/(mol K)
Rotational constants (GHz): 0.931, 0.451, 0.363

### C#Cc1cccc(CCC=C)c1, C12H12

Vibrational wavenumbers, cm⁻¹: 21, 56, 84, 99, 137, 144, 256, 280, 332, 362, 426, 468, 473, 533, 553, 618, 634, 652, 660, 708, 739, 781, 809, 908, 925, 928, 936, 951, 995, 1000, 1016, 1024, 1046, 1096, 1127, 1173, 1186, 1224, 1263, 1290, 1300, 1321, 1329, 1342, 1373, 1458, 1462, 1487, 1504, 1519, 1628, 1650, 1694, 2165, 3026, 3041, 3071, 3094, 3138, 3146, 3173, 3180, 3194, 3210, 3236, 3462
Zero-point energy: 5.401 eV
Entropy at 298.15 K (vibrations below 60 cm^-1 counted as 60): 448.9 J/(mol K)
Rotational constants (GHz): 2.032, 0.426, 0.366

### Nc1ccc(COC(=O)/C=C/C(=O)O)cc1, C11H11NO4

Vibrational wavenumbers, cm⁻¹: 19, 29, 36, 65, 102, 108, 141, 160, 217, 254, 275, 292, 305, 357, 403, 418, 430, 490, 528, 579, 594, 610, 628, 652, 681, 731, 740, 784, 796, 831, 849, 862, 899, 913, 958, 970, 979, 990, 1012, 1025, 1035, 1099, 1145, 1153, 1199, 1210, 1251, 1276, 1292, 1309, 1331, 1352, 1362, 1392, 1411, 1476, 1496, 1562, 1634, 1657, 1675, 1712, 1775, 1804, 3090, 3151, 3169, 3174, 3185, 3202, 3213, 3216, 3571, 3674, 3772
Zero-point energy: 5.687 eV
Entropy at 298.15 K (vibrations below 60 cm^-1 counted as 60): 518.3 J/(mol K)
Rotational constants (GHz): 1.129, 0.191, 0.184